Bond dissociation enthalpies, computed (isolated molecules, 298.15 K, some bonds left out, ±1.9 kJ/mol)

C=CCN=CCC=O

bond: radicals formed, bond dissociation enthalpy (kJ/mol)
- C-N: [CH2]C=C (allyl radical) + [N]=CCC=O, 254.5
- C-C: [CH2]C=NCC=C + [CH]=O (formyl radical), 299.8
- C-H: C=C[CH]N=CCC=O + [H] (hydrogen atom), 325.0
- C-C: [CH]=NCC=C + [CH2]C=O, 345.0
- C-H: C=CCN=C[CH]C=O + [H] (hydrogen atom), 352.3
- C-C: [CH]=C (vinyl radical) + [CH2]N=CCC=O, 370.8
- C-H: C=CCN=CC[C]=O + [H] (hydrogen atom), 373.7
- C-H: C=CCN=[C]CC=O + [H] (hydrogen atom), 405.4
- C-H: C=[C]CN=CCC=O + [H] (hydrogen atom), 455.7
- C-H: [CH]=CCN=CCC=O + [H] (hydrogen atom), 465.4

CN(C)CC(=N)S(C)=O

- C-S: CN(C)CC(=N)[S]=O + [CH3] (methyl radical), 223.9
- C-S: CN(C)C[C]=N + C[S]=O, 228.2
- C-N: C[N]C + [CH2]C(=N)S(C)=O, 301.2
- C-N: [CH3] (methyl radical) + C[N]CC(=N)S(C)=O, 334.2
- C-H: CN(C)[CH]C(=N)S(C)=O + [H] (hydrogen atom), 352.5
- C-C: [CH2]N(C)C + CS(=O)[C]=N, 356.6
- C-H: [CH2]N(C)CC(=N)S(C)=O + [H] (hydrogen atom), 395.0
- C-H: [CH2]S(=O)C(=N)CN(C)C + [H] (hydrogen atom), 419.6

COc1cc(Cl)on1

- C-O: [CH3] (methyl radical) + [O]c1cc(Cl)on1, 300.6
- C-Cl: COc1c[c]on1 + [Cl] (chlorine atom), 416.2
- C-H: [CH2]Oc1cc(Cl)on1 + [H] (hydrogen atom), 418.4
- C-O: C[O] (methoxy radical) + Clc1c[c]no1, 453.5
- C-H: COc1[c]c(Cl)on1 + [H] (hydrogen atom), 516.0

COCC(=O)CBr

- C-Br: [CH2]C(=O)COC + [Br] (bromine atom), 258.3
- C-O: C[O] (methoxy radical) + [CH2]C(=O)CBr, 326.4
- C-C: [CH2]OC + O=[C]CBr, 328.6
- C-C: COC[C]=O + [CH2]Br, 340.0
- C-H: CO[CH]C(=O)CBr + [H] (hydrogen atom), 350.6
- C-O: [CH3] (methyl radical) + [O]CC(=O)CBr, 350.6
- C-H: COCC(=O)[CH]Br + [H] (hydrogen atom), 380.3
- C-H: [CH2]OCC(=O)CBr + [H] (hydrogen atom), 406.7

CCCCC(F)(F)F

- C-C: [CH2]C (ethyl radical) + [CH2]CC(F)(F)F, 375.5
- C-C: [CH3] (methyl radical) + [CH2]CCC(F)(F)F, 376.0
- C-C: [CH2]CC + [CH2]C(F)(F)F, 389.7
- C-H: C[CH]CCC(F)(F)F + [H] (hydrogen atom), 414.0
- C-H: CC[CH]CC(F)(F)F + [H] (hydrogen atom), 417.9
- C-H: [CH2]CCCC(F)(F)F + [H] (hydrogen atom), 424.8
- C-C: [CH2]CCC + F[C](F)F, 426.2
- C-H: CCC[CH]C(F)(F)F + [H] (hydrogen atom), 426.9
- C-F: CCCC[C](F)F + [F] (fluorine atom), 535.2

C=CCCOC(=O)OC

- C-C: [CH2]C=C (allyl radical) + [CH2]OC(=O)OC, 315.6
- C-H: C=C[CH]COC(=O)OC + [H] (hydrogen atom), 363.5
- C-O: C=CCCOC([O])=O + [CH3] (methyl radical), 366.5
- C-O: [CH2]CC=C + COC([O])=O, 377.5
- C-H: C=CC[CH]OC(=O)OC + [H] (hydrogen atom), 413.0
- C-H: [CH2]OC(=O)OCCC=C + [H] (hydrogen atom), 417.5
- C-C: [CH]=C (vinyl radical) + [CH2]COC(=O)OC, 424.2
- C-O: C=CCC[O] + CO[C]=O, 428.9
- C-O: C=CCCO[C]=O + C[O] (methoxy radical), 429.1
- C-H: C=[C]CCOC(=O)OC + [H] (hydrogen atom), 452.8
- C-H: [CH]=CCCOC(=O)OC + [H] (hydrogen atom), 465.8